Computed binding of pairs of molecules (isolated molecules, best geometry found, against the relaxed molecules far apart, machine-learned potential, ±0.4 kJ/mol)

{"pair": "O=[N+]([O-])[C@@H](O)Cl with C=C", "energy_gained_on_contact_kj_per_mol": 19.2}